Computed conformers (gas phase, atoms numbered as in the SMILES, hydrogens last, ±0.004 eV)

COc1ccc(/C=C\C=C\S(C)(=O)=O)cc1

conformer	shape	energy above the lowest (eV)
1	C1-O2-C3-C4 179°; C5-C6-C7-C8 -146°; C7-C8-C9-C10 -173°; C9-C10-S11-C12 110°	0.000
2	C1-O2-C3-C4 1°; C5-C6-C7-C8 146°; C7-C8-C9-C10 173°; C9-C10-S11-C12 -110°	0.015

COc1ccc(/C=C/C=C/c2ccco2)cc1

conformer	shape	energy above the lowest (eV)
1	C1-O2-C3-C4 179°; C5-C6-C7-C8 4°; C7-C8-C9-C10 -179°; C9-C10-C11-C12 -179°	0.000
2	C1-O2-C3-C4 179°; C5-C6-C7-C8 175°; C7-C8-C9-C10 180°; C9-C10-C11-C12 180°	0.009
3	C1-O2-C3-C4 0°; C5-C6-C7-C8 -11°; C7-C8-C9-C10 179°; C9-C10-C11-C12 178°	0.010
4	C1-O2-C3-C4 -1°; C5-C6-C7-C8 174°; C7-C8-C9-C10 179°; C9-C10-C11-C12 -4°	0.053
5	C1-O2-C3-C4 -179°; C5-C6-C7-C8 170°; C7-C8-C9-C10 179°; C9-C10-C11-C12 -4°	0.061

COc1ccc(/C=C/C=C\c2ccco2)cc1

conformer	shape	energy above the lowest (eV)
1	C1-O2-C3-C4 -180°; C5-C6-C7-C8 2°; C7-C8-C9-C10 180°; C9-C10-C11-C12 -179°	0.000
2	C1-O2-C3-C4 179°; C5-C6-C7-C8 178°; C7-C8-C9-C10 -180°; C9-C10-C11-C12 179°	0.009
3	C1-O2-C3-C4 180°; C5-C6-C7-C8 -3°; C7-C8-C9-C10 173°; C9-C10-C11-C12 -21°	0.047
4	C1-O2-C3-C4 -180°; C5-C6-C7-C8 -174°; C7-C8-C9-C10 -174°; C9-C10-C11-C12 25°	0.055